## Isomers of C4H4BrNO2S2, computed (gas phase, 298.15 K, ±1.9 kJ/mol)

isomer	ΔH relative to the lowest isomer listed (kJ/mol)
CS(=O)(=O)c1nc(Br)cs1	0.9
CS(=O)(=O)c1csc(Br)n1	0.0